## Bond dissociation enthalpy by substituent, computed (isolated molecules, 298.15 K, machine-learned potential, ±2 kJ/mol)

| substituent | molecule | product | bond dissociation enthalpy (kJ/mol) |
| --- | --- | --- | --- |
| trimethylsilyl | C[Si](C)(C)CC(=N)OCC=O | C[Si](C)(C)CC(=N)[O] + [CH2]C=O | 294.5 |
| H | CC(=N)OCC=O | CC(=N)[O] + [CH2]C=O | 298.7 |
| cyano | N#CCC(=N)OCC=O | N#CCC(=N)[O] + [CH2]C=O | 299.6 |
| oxiranyl | N=C(CC1CO1)OCC=O | N=C([O])CC1CO1 + [CH2]C=O | 302.2 |
| 2-thienyl | N=C(Cc1cccs1)OCC=O | N=C([O])Cc1cccs1 + [CH2]C=O | 304.0 |
| nitro | N=C(C[N+](=O)[O-])OCC=O | N=C([O])C[N+](=O)[O-] + [CH2]C=O | 304.6 |

| substituent | molecule | product | bond dissociation enthalpy (kJ/mol) |
| --- | --- | --- | --- |
| hydroxy | Cc1cncc(O)c1 | Cc1cn[c]c(O)c1 + [H] | 444.2 |
| methylthio | CSc1cncc(C)c1 | CSc1[c]ncc(C)c1 + [H] | 444.7 |
| methyl | Cc1cncc(C)c1 | Cc1[c]ncc(C)c1 + [H] | 446.8 |
| trifluoromethyl | Cc1cncc(C(F)(F)F)c1 | Cc1cn[c]c(C(F)(F)F)c1 + [H] | 452.3 |
| methoxycarbonyl | COC(=O)c1cncc(C)c1 | COC(=O)c1[c]ncc(C)c1 + [H] | 453.0 |
| bromo | Cc1cncc(Br)c1 | Cc1cn[c]c(Br)c1 + [H] | 454.3 |
| cyano | Cc1cncc(C#N)c1 | Cc1cn[c]c(C#N)c1 + [H] | 455.0 |
| nitro | Cc1cncc([N+](=O)[O-])c1 | Cc1cn[c]c([N+](=O)[O-])c1 + [H] | 457.6 |

| substituent | molecule | product | bond dissociation enthalpy (kJ/mol) |
| --- | --- | --- | --- |
| carboxy | O=C(O)CCCO | O=C(O)CC[CH]O + [H] | 388.9 |
| aminomethyl | NCCCCO | NCCC[CH]O + [H] | 389.3 |
| methoxycarbonyl | COC(=O)CCCO | COC(=O)CC[CH]O + [H] | 390.5 |
| isopropyl | CC(C)CCCO | CC(C)CC[CH]O + [H] | 396.7 |
| mercapto | OCCCS | O[CH]CCS + [H] | 397.2 |
| 4-(trifluoromethyl)phenyl | OCCCc1ccc(C(F)(F)F)cc1 | O[CH]CCc1ccc(C(F)(F)F)cc1 + [H] | 398.4 |
| 4-nitrophenyl | O=[N+]([O-])c1ccc(CCCO)cc1 | O=[N+]([O-])c1ccc(CC[CH]O)cc1 + [H] | 398.5 |
| oxiranyl | OCCCC1CO1 | O[CH]CCC1CO1 + [H] | 406.0 |